## Conformers of CS(=O)(=O)CC(=O)/C=C(\O)CO, computed (gas phase, atoms numbered as in the SMILES, hydrogens last, ±0.004 eV)

conformer: shape | relative energy (eV)
1: C1-S2-C5-C6 -68°; S2-C5-C6-O7 80°; C5-C6-C8-C9 179°; C8-C9-O10-H19 -1°; C8-C9-C11-O12 -6°; hydrogen bond O10-H···O7 1.66 Å | 0.000
2: C1-S2-C5-C6 -62°; S2-C5-C6-O7 93°; C5-C6-C8-C9 -179°; C8-C9-O10-H19 -1°; C8-C9-C11-O12 135°; hydrogen bond O10-H···O7 1.66 Å | 0.005
3: C1-S2-C5-C6 171°; S2-C5-C6-O7 -118°; C5-C6-C8-C9 -177°; C8-C9-O10-H19 0°; C8-C9-C11-O12 -2°; hydrogen bond O10-H···O7 1.68 Å | 0.052
4: C1-S2-C5-C6 -168°; S2-C5-C6-O7 121°; C5-C6-C8-C9 -180°; C8-C9-O10-H19 -1°; C8-C9-C11-O12 134°; hydrogen bond O10-H···O7 1.67 Å | 0.092